## Geometry, calculated (gas phase, Å, at the energy minimum)

20
C8H7NO4
O -3.159 0.154 0.491
H -3.203 -1.853 1.600
O 0.216 -3.456 -0.976
H 2.775 0.603 -0.872
O -1.743 -2.559 -1.251
C 1.764 0.353 -0.582
H 2.003 2.664 1.355
C -0.330 0.963 0.410
H 1.861 -1.653 -1.379
H -0.967 1.682 0.908
C 1.517 2.669 0.379
C 0.973 1.308 0.055
H 0.722 3.411 0.406
C -0.033 -1.219 -0.508
O -2.280 -1.729 1.343
C 1.267 -0.912 -0.867
C -0.848 -0.299 0.144
N -0.564 -2.516 -0.933
C -2.227 -0.590 0.636
H 2.255 2.980 -0.358

Structure: Cc1ccc([N+](=O)[O-])c(C(=O)O)c1

28
C12H15N
H -1.138 -2.267 2.590
C -1.721 -1.346 2.521
H 1.759 1.572 -4.179
C 0.663 1.747 0.701
C 0.872 0.338 -1.379
C 1.656 1.146 -2.101
H -3.652 -0.779 1.622
C 0.380 0.577 -0.017
C -0.589 0.913 2.588
H 2.015 2.085 -1.697
H -2.623 -3.647 1.308
H -0.957 1.047 3.596
C -0.886 -0.254 1.895
H -0.638 -1.307 0.045
H 0.407 2.815 2.535
H 1.693 -0.144 -3.786
H 3.967 0.133 -2.927
C -3.283 -2.795 1.205
N 3.587 0.855 -3.526
C 2.124 0.815 -3.481
H 1.258 2.529 0.252
H -4.200 -2.940 0.653
C -0.400 -0.404 0.595
C 0.182 1.909 1.989
C -2.976 -1.618 1.746
H 0.558 -0.601 -1.825
H -1.975 -1.047 3.540
H 3.919 0.670 -4.463

Structure: C=CCc1cccc(/C=C/CN)c1

28
C12H15N
H -3.198 1.209 1.472
H -2.113 2.939 0.171
C -0.779 -0.097 -0.484
H -0.825 -1.121 -0.134
H 0.616 1.787 -2.923
H 2.131 -2.445 -2.302
H 0.937 -0.694 -3.329
N 3.078 -2.478 0.068
H 3.717 -1.716 -0.118
C -0.746 2.505 -1.429
H 0.304 1.048 1.947
H -2.835 -0.476 1.202
H 0.170 0.699 3.759
H 1.044 -2.867 0.089
C 0.028 0.217 -1.580
C -1.520 2.178 -0.320
H 1.397 -1.169 0.373
C -1.551 0.870 0.156
C 0.016 1.532 -2.059
H 3.182 -2.712 1.046
C 1.704 -2.046 -0.203
H -2.169 0.169 3.523
C -0.305 0.751 2.790
C 1.560 -1.777 -1.669
H -0.740 3.520 -1.802
C -2.373 0.502 1.359
C 0.865 -0.790 -2.251
C -1.597 0.461 2.649

Structure: C=CCc1cccc(/C=C\CN)c1